## Computed conformers (isolated molecules, atoms numbered as in the SMILES, hydrogens last, from a machine-learned potential, ±0.1 kcal/mol)

### C(/CCOc1ccc2c(c1)NCC2)=N\[C@H]1CN[C@H]2CCOC[C@H]2C1

conformer: shape | ΔE (kcal/mol)
1: N14-C1-C2-C3 -115°; C1-C2-C3-O4 64°; C2-C3-O4-C5 -87°; C3-O4-C5-C6 -14°; C1-N14-C15-C16 124° | 0.00
2: N14-C1-C2-C3 -120°; C1-C2-C3-O4 69°; C2-C3-O4-C5 -84°; C3-O4-C5-C6 155°; C1-N14-C15-C16 141° | 1.17
3: N14-C1-C2-C3 -104°; C1-C2-C3-O4 -63°; C2-C3-O4-C5 81°; C3-O4-C5-C6 31°; C1-N14-C15-C16 120° | 1.42
4: N14-C1-C2-C3 110°; C1-C2-C3-O4 60°; C2-C3-O4-C5 -91°; C3-O4-C5-C6 -6°; C1-N14-C15-C16 116° | 1.56
5: N14-C1-C2-C3 88°; C1-C2-C3-O4 59°; C2-C3-O4-C5 -100°; C3-O4-C5-C6 -43°; C1-N14-C15-C16 100° | 1.68

### C(/CNNc1ccon1)=N/c1nnc[nH]1

1: N10-C1-C2-N3 -87°; C1-C2-N3-N4 -171°; C2-N3-N4-C5 -46°; N3-N4-C5-C6 -45°; C1-N10-C11-N12 31°; hydrogen bond N3-H···N12 2.27 Å | 0.00
2: N10-C1-C2-N3 77°; C1-C2-N3-N4 51°; C2-N3-N4-C5 146°; N3-N4-C5-C6 -34°; C1-N10-C11-N12 -26°; hydrogen bond N3-H···N12 2.16 Å | 0.79
3: N10-C1-C2-N3 -179°; C1-C2-N3-N4 -70°; C2-N3-N4-C5 155°; N3-N4-C5-C6 -39°; C1-N10-C11-N12 4° | 0.89
4: N10-C1-C2-N3 -86°; C1-C2-N3-N4 -174°; C2-N3-N4-C5 152°; N3-N4-C5-C6 -35°; C1-N10-C11-N12 31°; hydrogen bond N3-H···N12 2.22 Å | 0.99
5: N10-C1-C2-N3 -100°; C1-C2-N3-N4 55°; C2-N3-N4-C5 76°; N3-N4-C5-C6 38°; C1-N10-C11-N12 -34° | 1.29

### C(/CNNc1ccon1)=N\c1nnc[nH]1

1: N10-C1-C2-N3 3°; C1-C2-N3-N4 65°; C2-N3-N4-C5 155°; N3-N4-C5-C6 -40°; C1-N10-C11-N12 -6° | 0.00
2: N10-C1-C2-N3 -12°; C1-C2-N3-N4 161°; C2-N3-N4-C5 -88°; N3-N4-C5-C6 -169°; C1-N10-C11-N12 -14° | 1.08
3: N10-C1-C2-N3 -146°; C1-C2-N3-N4 -74°; C2-N3-N4-C5 -88°; N3-N4-C5-C6 -171°; C1-N10-C11-N12 11° | 1.65
4: N10-C1-C2-N3 119°; C1-C2-N3-N4 58°; C2-N3-N4-C5 -101°; N3-N4-C5-C6 -169°; C1-N10-C11-N12 -22° | 1.76
5: N10-C1-C2-N3 13°; C1-C2-N3-N4 -165°; C2-N3-N4-C5 -150°; N3-N4-C5-C6 38°; C1-N10-C11-N12 -1° | 2.76

### C(/COC1(Cc2conn2)CCCC1)=N/[C@H]1CC[C@H]2COS[C@@H]2S1

1: N15-C1-C2-O3 172°; C1-C2-O3-C4 -167°; C2-O3-C4-C5 76°; O3-C4-C5-C6 179°; C4-C5-C6-C7 -98°; N15 on C16 axial; C20 on C19 equatorial; S22 on C23 equatorial | 0.00
2: N15-C1-C2-O3 -161°; C1-C2-O3-C4 97°; C2-O3-C4-C5 -167°; O3-C4-C5-C6 66°; C4-C5-C6-C7 -76°; N15 on C16 axial; C20 on C19 equatorial; S22 on C23 equatorial | 0.24
3: N15-C1-C2-O3 -59°; C1-C2-O3-C4 -99°; C2-O3-C4-C5 65°; O3-C4-C5-C6 67°; C4-C5-C6-C7 -99°; N15 on C16 axial; C20 on C19 equatorial; S22 on C23 equatorial | 0.64
4: N15-C1-C2-O3 -29°; C1-C2-O3-C4 168°; C2-O3-C4-C5 173°; O3-C4-C5-C6 59°; C4-C5-C6-C7 86°; N15 on C16 axial; C20 on C19 equatorial; S22 on C23 equatorial | 0.82
5: N15-C1-C2-O3 163°; C1-C2-O3-C4 -89°; C2-O3-C4-C5 -85°; O3-C4-C5-C6 79°; C4-C5-C6-C7 -103°; N15 on C16 axial; C20 on C19 equatorial; S22 on C23 equatorial | 1.48

### C(/COC1(Cc2conn2)CCCC1)=N/[C@H]1CC[C@@H]2COS[C@@H]2S1

1: N15-C1-C2-O3 -73°; C1-C2-O3-C4 173°; C2-O3-C4-C5 173°; O3-C4-C5-C6 56°; C4-C5-C6-C7 -80°; N15 on C16 equatorial; C20 on C19 equatorial; S22 on C23 axial | 0.00
2: N15-C1-C2-O3 165°; C1-C2-O3-C4 -161°; C2-O3-C4-C5 77°; O3-C4-C5-C6 -175°; C4-C5-C6-C7 102°; N15 on C16 equatorial; C20 on C19 equatorial; S22 on C23 axial | 1.27
3: N15-C1-C2-O3 -56°; C1-C2-O3-C4 -93°; C2-O3-C4-C5 -69°; O3-C4-C5-C6 -52°; C4-C5-C6-C7 21°; N15 on C16 equatorial; C20 on C19 equatorial; S22 on C23 axial | 1.49
4: N15-C1-C2-O3 -38°; C1-C2-O3-C4 172°; C2-O3-C4-C5 173°; O3-C4-C5-C6 170°; C4-C5-C6-C7 -99°; N15 on C16 equatorial; C20 on C19 equatorial; S22 on C23 axial | 1.57
5: N15-C1-C2-O3 164°; C1-C2-O3-C4 -96°; C2-O3-C4-C5 -68°; O3-C4-C5-C6 -52°; C4-C5-C6-C7 19° | 2.55

### C(COc1nnsn1)CO[C@H]1CS[C@H]2CCC[C@H]2C1

1: C9-C1-C2-O3 -61°; C1-C2-O3-C4 -79°; C2-O3-C4-N5 176°; C2-C1-C9-O10 -61°; C1-C9-O10-C11 -172°; O10 on C11 axial; C15 on C14 equatorial; C17 on C18 axial | 0.00
2: C9-C1-C2-O3 -57°; C1-C2-O3-C4 -78°; C2-O3-C4-N5 177°; C2-C1-C9-O10 -177°; C1-C9-O10-C11 173°; O10 on C11 axial; C15 on C14 equatorial; C17 on C18 axial | 1.63
3: C9-C1-C2-O3 -177°; C1-C2-O3-C4 -179°; C2-O3-C4-N5 -1°; C2-C1-C9-O10 -62°; C1-C9-O10-C11 166°; O10 on C11 axial; C15 on C14 equatorial; C17 on C18 axial | 1.67
4: C9-C1-C2-O3 174°; C1-C2-O3-C4 -80°; C2-O3-C4-N5 178°; C2-C1-C9-O10 -59°; C1-C9-O10-C11 -81°; O10 on C11 axial; C15 on C14 equatorial; C17 on C18 axial | 2.12
5: C9-C1-C2-O3 56°; C1-C2-O3-C4 -170°; C2-O3-C4-N5 174°; C2-C1-C9-O10 55°; C1-C9-O10-C11 -129° | 2.16